# Heats of reaction (computed, isolated molecules, 298.15 K, machine-learned potential, ±0.6 kcal/mol)

reaction	type	ΔH (kcal/mol)	Gibbs energy of reaction (kcal/mol)
C=CCCC(CC=O)SC + O = CSC(CC=O)CCCCO	addition of water to the C=C bond	-8.3	3.0
C=CCCC(CC=O)SC + C=CC=C = CSC(CC=O)CCC1CC=CCC1	Diels-Alder reaction with 1,3-butadiene	-38.3	-23.3
C=CCCC(CC=O)SC + Cl = CSC(CC=O)CCCCCl	addition of hydrogen chloride to the C=C bond	-14.4	-4.3
C=CCCC(CC=O)SC + [H][H] = C=CCCC(CCO)SC	hydrogenation of the C=O bond	-16.5	-8.1